## Conformers of CC#C[C@@H]1C=C[C@H](C(F)F)C=C1 (calculated, gas phase, atoms numbered as in the SMILES, hydrogens last, ±0.1 kcal/mol)

conformer: shape, relative energy (kcal/mol)
1: C6-C7-C8-F9 176°, 0.00
2: C6-C7-C8-F9 60°, 1.57